Computed positions (Å), a relaxed molecule. Atoms in no particular order

24
C11H9NO3
C -2.99 -0.01 -1.05
C -2.32 -0.12 -2.34
C 1.37 1.22 0.58
C -0.09 0.79 -1.36
C 0.37 -0.97 0.29
C 0.98 -1.41 1.45
C 1.78 -0.52 2.16
H -0.28 -1.62 -0.28
O 3.11 -0.18 4.01
H -2.94 -0.12 -3.24
H 1.52 2.23 0.24
C -0.90 0.30 -2.52
H -0.39 -0.24 -3.32
N 2.43 -0.99 3.39
H -4.07 0.10 -1.01
O -2.53 -1.28 -1.52
H 2.62 1.43 2.33
O 2.25 -2.15 3.72
C -0.44 1.70 -2.21
C 0.56 0.35 -0.15
H -0.44 2.73 -2.54
H -2.45 0.39 -0.21
C 1.99 0.79 1.75
H 0.85 -2.42 1.82

Bonds of each atom but hydrogen, with their lengths:
C1: C2 1.46, H15 1.09, O16 1.43, H22 1.08
C2: C1 1.46, H10 1.09, C12 1.49, O16 1.44
C3: H11 1.08, C20 1.39, C23 1.39
C4: C12 1.50, C19 1.29, C20 1.44
C5: C6 1.38, H8 1.08, C20 1.40
C6: C5 1.38, C7 1.39, H24 1.08
C7: C6 1.39, N14 1.47, C23 1.39
O9: N14 1.23
C12: C2 1.49, C4 1.50, H13 1.09, C19 1.51
N14: C7 1.47, O9 1.23, O18 1.22
O16: C1 1.43, C2 1.44
O18: N14 1.22
C19: C4 1.29, C12 1.51, H21 1.08
C20: C3 1.39, C4 1.44, C5 1.40
C23: C3 1.39, C7 1.39, H17 1.07

Double bonds: C4=C19, N14=O18
Aromatic bonds: C3:C20, C3:C23, C5:C6, C5:C20, C6:C7, C7:C23

SMILES: O=[N+]([O-])c1ccc(C2=C[C@@H]2[C@@H]2CO2)cc1

Atoms in the order of the SMILES: O18, N14, O9, C7, C6, C5, C20, C4, C19, C12, C2, C1, O16, C3, C23